## Computed heats of reaction (gas phase, 298.15 K, ±0.9 kcal/mol)

reaction	type	ΔH (kcal/mol)	Gibbs energy of reaction (kcal/mol)	log10 K
COc1c(C=O)cccc1Cc1ccccc1 + methane, C -> formaldehyde, C=O + COc1c(C)cccc1Cc1ccccc1	exchange of groups with methane	11.3	9.8	-7.2
COc1c(C=O)cccc1Cc1ccccc1 + methane, C -> COc1c(C)cccc1C=O + toluene, Cc1ccccc1	exchange of groups with methane	3.6	-0.8	0.6
COc1c(C=O)cccc1Cc1ccccc1 + nitric acid, O[N+](=O)[O-] -> COc1c(C=O)ccc([N+](=O)[O-])c1Cc1ccccc1 + water, O	nitration of the aromatic ring with nitric acid	-25.6	-24.3	17.8
COc1c(C=O)cccc1Cc1ccccc1 + chlorine, ClCl -> O=Cc1cccc(Cc2ccccc2)c1OCCl + hydrogen chloride, Cl	chlorination of a saturated carbon	-30.4	-29.6	21.7